Bond dissociation enthalpies, calculated (isolated molecules, 298.15 K, some bonds left out, machine-learned potential, ±0.6 kcal/mol)

CC(C)(C)C1CCCCN1

bond: radicals formed; bond dissociation enthalpy (kcal/mol)
- C-H: [CH2]C(C)(C)C1CCCCN1 + [H] (hydrogen atom); 101.1
- C-H: CC(C)(C)C1CC[CH]CN1 + [H] (hydrogen atom); 100.1
- C-H: CC(C)(C)C1[CH]CCCN1 + [H] (hydrogen atom); 99.8
- C-H: CC(C)(C)C1C[CH]CCN1 + [H] (hydrogen atom); 99.1
- N-H: CC(C)(C)C1CCCC[N]1 + [H] (hydrogen atom); 93.7
- C-H: CC(C)(C)C1CCC[CH]N1 + [H] (hydrogen atom); 91.8
- C-H: CC(C)(C)[C]1CCCCN1 + [H] (hydrogen atom); 91.2
- C-C: [CH3] (methyl radical) + C[C](C)C1CCCCN1; 85.6
- C-C: C[C](C)C (tert-butyl radical) + [CH]1CCCCN1; 78.3

Sc1ccc2cc(CCCc3nccc4ccccc34)ccc2c1

- C-H: Sc1ccc2cc(CCCc3nc[c]c4ccccc34)ccc2c1 + [H] (hydrogen atom); 113.6
- C-H: Sc1[c]c2ccc(CCCc3nccc4ccccc34)cc2cc1 + [H] (hydrogen atom); 113.6
- C-H: Sc1ccc2cc(CCCc3nccc4[c]cccc34)ccc2c1 + [H] (hydrogen atom); 113.5
- C-H: Sc1ccc2cc(CCCc3nccc4ccccc34)c[c]c2c1 + [H] (hydrogen atom); 113.0
- C-H: Sc1ccc2[c]c(CCCc3nccc4ccccc34)ccc2c1 + [H] (hydrogen atom); 112.9
- C-H: Sc1ccc2cc(CCCc3nccc4c[c]ccc34)ccc2c1 + [H] (hydrogen atom); 112.9
- C-H: Sc1c[c]c2cc(CCCc3nccc4ccccc34)ccc2c1 + [H] (hydrogen atom); 112.8
- C-H: Sc1ccc2cc(CCCc3nccc4cc[c]cc34)ccc2c1 + [H] (hydrogen atom); 112.7
- C-H: Sc1[c]cc2cc(CCCc3nccc4ccccc34)ccc2c1 + [H] (hydrogen atom); 112.6
- C-H: Sc1ccc2cc(CCCc3nccc4ccccc34)[c]cc2c1 + [H] (hydrogen atom); 112.3
- C-H: Sc1ccc2cc(CCCc3nccc4ccc[c]c34)ccc2c1 + [H] (hydrogen atom); 111.3
- C-H: Sc1ccc2cc(CCCc3n[c]cc4ccccc34)ccc2c1 + [H] (hydrogen atom); 108.0
- C-C: Sc1ccc2c[c]ccc2c1 + [CH2]CCc1nccc2ccccc12; 107.0
- C-C: [CH2]CCc1ccc2cc(S)ccc2c1 + [c]1nccc2ccccc12; 101.0
- C-H: Sc1ccc2cc(CC[CH]c3nccc4ccccc34)ccc2c1 + [H] (hydrogen atom); 89.6
- C-S: [SH] (sulfanyl radical) + [c]1ccc2cc(CCCc3nccc4ccccc34)ccc2c1; 88.2
- C-H: Sc1ccc2cc([CH]CCc3nccc4ccccc34)ccc2c1 + [H] (hydrogen atom); 87.9
- C-C: [CH2]Cc1ccc2cc(S)ccc2c1 + [CH2]c1nccc2ccccc12; 81.4
- C-C: [CH2]c1ccc2cc(S)ccc2c1 + [CH2]Cc1nccc2ccccc12; 79.9
- S-H: [S]c1ccc2cc(CCCc3nccc4ccccc34)ccc2c1 + [H] (hydrogen atom); 78.6

CCC#CCc1ccccc1

- C-C: [CH2]C (ethyl radical) + [C]#CCc1ccccc1; 123.7
- C-H: CCC#CCc1cc[c]cc1 + [H] (hydrogen atom); 112.9
- C-H: CCC#CCc1[c]cccc1 + [H] (hydrogen atom); 112.8
- C-H: CCC#CCc1c[c]ccc1 + [H] (hydrogen atom); 112.5
- C-C: [C]#CCC + [CH2]c1ccccc1 (benzyl radical); 110.9
- C-H: [CH2]CC#CCc1ccccc1 + [H] (hydrogen atom); 102.3
- C-C: [CH2]C#CCC + [c]1ccccc1 (phenyl radical); 90.1
- C-H: C[CH]C#CCc1ccccc1 + [H] (hydrogen atom); 88.2
- C-H: CCC#C[CH]c1ccccc1 + [H] (hydrogen atom); 78.3
- C-C: [CH3] (methyl radical) + [CH2]C#CCc1ccccc1; 77.9

O=C(O)C1CCCC(c2ccccc2)O1

- C-H: O=C(O)C1CCCC(c2cc[c]cc2)O1 + [H] (hydrogen atom); 113.0
- C-H: O=C(O)C1CCCC(c2c[c]ccc2)O1 + [H] (hydrogen atom); 112.8
- C-H: O=C(O)C1CCCC(c2[c]cccc2)O1 + [H] (hydrogen atom); 112.0
- O-H: [O]C(=O)C1CCCC(c2ccccc2)O1 + [H] (hydrogen atom); 110.2
- C-O: O=[C]C1CCCC(c2ccccc2)O1 + [OH] (hydroxyl radical); 108.4
- C-C: O=C(O)C1CCC[CH]O1 + [c]1ccccc1 (phenyl radical); 100.3
- C-H: O=C(O)C1CC[CH]C(c2ccccc2)O1 + [H] (hydrogen atom); 99.7
- C-H: O=C(O)C1[CH]CCC(c2ccccc2)O1 + [H] (hydrogen atom); 99.6
- C-H: O=C(O)C1C[CH]CC(c2ccccc2)O1 + [H] (hydrogen atom); 99.4
- C-C: O=[C]O + [CH]1CCCC(c2ccccc2)O1; 87.8
- C-H: O=C(O)C1CCC[C](c2ccccc2)O1 + [H] (hydrogen atom); 86.7

c1ccc2c3c(ccc2c1)C(CCCc1ccncn1)CCCC3

- C-H: [c]1cncnc1CCCC1CCCCc2c1ccc1ccccc21 + [H] (hydrogen atom); 113.8
- C-H: [c]1ccc2c3c(ccc2c1)C(CCCc1ccncn1)CCCC3 + [H] (hydrogen atom); 112.9
- C-H: [c]1cc2c(c3ccccc13)CCCCC2CCCc1ccncn1 + [H] (hydrogen atom); 112.9
- C-H: [c]1cccc2c3c(ccc12)C(CCCc1ccncn1)CCCC3 + [H] (hydrogen atom); 112.8
- C-H: [c]1ccc2ccc3c(c2c1)CCCCC3CCCc1ccncn1 + [H] (hydrogen atom); 111.1
- C-H: [c]1cc2ccccc2c2c1C(CCCc1ccncn1)CCCC2 + [H] (hydrogen atom); 110.5
- C-H: [c]1cccc2ccc3c(c12)CCCCC3CCCc1ccncn1 + [H] (hydrogen atom); 110.3
- C-H: [c]1nccc(CCCC2CCCCc3c2ccc2ccccc32)n1 + [H] (hydrogen atom); 108.3
- C-H: [c]1cc(CCCC2CCCCc3c2ccc2ccccc32)ncn1 + [H] (hydrogen atom); 106.5
- C-C: [CH2]CCC1CCCCc2c1ccc1ccccc21 + [c]1ccncn1; 100.1
- C-H: [CH]1CCc2c(ccc3ccccc23)C(CCCc2ccncn2)C1 + [H] (hydrogen atom); 98.3
- C-H: [CH](CCc1ccncn1)C1CCCCc2c1ccc1ccccc21 + [H] (hydrogen atom); 97.9
- C-H: [CH]1CCC(CCCc2ccncn2)c2ccc3ccccc3c2C1 + [H] (hydrogen atom); 97.0
- C-H: [CH]1CCCc2c(ccc3ccccc23)C1CCCc1ccncn1 + [H] (hydrogen atom); 96.9
- C-H: [CH](Cc1ccncn1)CC1CCCCc2c1ccc1ccccc21 + [H] (hydrogen atom); 96.1
- C-C: [CH2]C1CCCCc2c1ccc1ccccc21 + [CH2]Cc1ccncn1; 89.9
- C-H: [CH]1CCCC(CCCc2ccncn2)c2ccc3ccccc3c21 + [H] (hydrogen atom); 88.3
- C-H: c1ccc2c3c(ccc2c1)[C](CCCc1ccncn1)CCCC3 + [H] (hydrogen atom); 86.8
- C-H: [CH](CCC1CCCCc2c1ccc1ccccc21)c1ccncn1 + [H] (hydrogen atom); 85.9
- C-C: [CH2]CC1CCCCc2c1ccc1ccccc21 + [CH2]c1ccncn1; 79.7
- C-C: [CH]1CCCCc2c1ccc1ccccc21 + [CH2]CCc1ccncn1; 75.6

CC(=O)Nc1cscc1C(C)=O

- C-H: CC(=O)Nc1[c]scc1C(C)=O + [H] (hydrogen atom); 118.3
- C-H: CC(=O)Nc1cs[c]c1C(C)=O + [H] (hydrogen atom); 117.3
- C-N: CC([NH])=O + CC(=O)c1[c]csc1; 117.3
- C-C: CC(=O)Nc1[c]csc1 + C[C]=O (acetyl radical); 106.4
- N-H: CC(=O)[N]c1cscc1C(C)=O + [H] (hydrogen atom); 101.4
- C-H: [CH2]C(=O)Nc1cscc1C(C)=O + [H] (hydrogen atom); 97.7
- C-H: [CH2]C(=O)c1cscc1NC(C)=O + [H] (hydrogen atom); 96.9
- C-C: [CH3] (methyl radical) + CC(=O)c1cscc1N[C]=O; 89.6
- C-N: C[C]=O (acetyl radical) + CC(=O)c1cscc1[NH]; 87.5
- C-C: CC(=O)Nc1cscc1[C]=O + [CH3] (methyl radical); 87.0

NCc1ncc(NC(=O)N(C(=O)CCl)c2ccccc2)[nH]1

- C-N: NCc1nc[c][nH]1 + [NH]C(=O)N(C(=O)CCl)c1ccccc1; 119.7
- C-H: NCc1n[c]c(NC(=O)N(C(=O)CCl)c2ccccc2)[nH]1 + [H] (hydrogen atom); 117.9
- C-H: NCc1ncc(NC(=O)N(C(=O)CCl)c2[c]cccc2)[nH]1 + [H] (hydrogen atom); 114.1
- C-H: NCc1ncc(NC(=O)N(C(=O)CCl)c2cc[c]cc2)[nH]1 + [H] (hydrogen atom); 113.4
- C-H: NCc1ncc(NC(=O)N(C(=O)CCl)c2c[c]ccc2)[nH]1 + [H] (hydrogen atom); 113.3
- C-C: [CH2]N + O=C(CCl)N(C(=O)Nc1cn[c][nH]1)c1ccccc1; 102.8
- N-H: [NH]Cc1ncc(NC(=O)N(C(=O)CCl)c2ccccc2)[nH]1 + [H] (hydrogen atom); 100.1
- C-N: NCc1ncc(NC(=O)[N]C(=O)CCl)[nH]1 + [c]1ccccc1 (phenyl radical); 92.5
- C-H: NCc1ncc(NC(=O)N(C(=O)[CH]Cl)c2ccccc2)[nH]1 + [H] (hydrogen atom); 90.6
- N-H: NCC1=NC=C(NC(=O)N(C(=O)CCl)c2ccccc2)[N]1 + [H] (hydrogen atom); 89.0
- N-H: NCc1ncc([N]C(=O)N(C(=O)CCl)c2ccccc2)[nH]1 + [H] (hydrogen atom); 88.2
- C-N: NCc1ncc(N[C]=O)[nH]1 + O=C(CCl)[N]c1ccccc1; 84.9
- C-C: NCc1ncc(NC(=O)N([C]=O)c2ccccc2)[nH]1 + [CH2]Cl; 83.8
- C-H: N[CH]c1ncc(NC(=O)N(C(=O)CCl)c2ccccc2)[nH]1 + [H] (hydrogen atom); 83.2
- C-N: NCc1ncc(NC(=O)[N]c2ccccc2)[nH]1 + O=[C]CCl; 79.2
- C-N: [NH]c1cnc(CN)[nH]1 + O=[C]N(C(=O)CCl)c1ccccc1; 77.4
- C-Cl: [CH2]C(=O)N(C(=O)Nc1cnc(CN)[nH]1)c1ccccc1 + [Cl] (chlorine atom); 75.3
- C-N: [NH2] (amino radical) + [CH2]c1ncc(NC(=O)N(C(=O)CCl)c2ccccc2)[nH]1; 73.2

OCC(CO)c1ccco1

- C-H: OCC(CO)c1[c]cco1 + [H] (hydrogen atom); 120.6
- C-H: OCC(CO)c1c[c]co1 + [H] (hydrogen atom); 119.8
- C-H: OCC(CO)c1cc[c]o1 + [H] (hydrogen atom); 119.7
- C-C: OC[CH]CO + [c]1ccco1; 113.3
- O-H: [O]CC(CO)c1ccco1 + [H] (hydrogen atom); 106.9
- C-O: [OH] (hydroxyl radical) + [CH2]C(CO)c1ccco1; 96.4
- C-H: O[CH]C(CO)c1ccco1 + [H] (hydrogen atom); 94.1
- C-H: OC[C](CO)c1ccco1 + [H] (hydrogen atom); 85.4
- C-C: [CH2]O + OC[CH]c1ccco1; 73.8